Relaxed molecules: calculated positions (Å); atoms in the order of the SMILES, hydrogens last

CC#CC(=O)/C=C\[C@@H](C)O

Positions:
C1 -2.009 -1.661 4.004
C2 -1.304 -1.014 2.905
C3 -0.698 -0.476 2.009
C4 0.002 0.162 0.912
O5 1.145 0.573 1.051
C6 -0.760 0.275 -0.348
C7 -0.196 0.487 -1.546
C8 1.282 0.641 -1.820
C9 1.569 0.571 -3.303
O10 1.755 1.894 -1.355
H11 -1.520 -2.598 4.263
H12 -3.041 -1.872 3.730
H13 -2.006 -1.021 4.883
H14 -1.832 0.151 -0.266
H15 -0.858 0.553 -2.403
H16 1.815 -0.164 -1.303
H17 1.057 1.384 -3.819
H18 2.637 0.669 -3.480
H19 1.228 -0.377 -3.717
H20 1.737 1.828 -0.392

Double bonds: C4=O5, C6=C7
Triple bond: C2#C3

CC(=O)Cc1ccc(C#N)cc1

Positions:
C1 -0.710 1.668 2.394
C2 -1.652 0.752 1.661
O3 -2.752 1.103 1.298
C4 -1.140 -0.648 1.358
C5 -0.269 -0.607 0.126
C6 -0.819 -0.216 -1.097
C7 -0.033 -0.152 -2.237
C8 1.323 -0.482 -2.162
C9 2.141 -0.415 -3.338
N10 2.805 -0.360 -4.286
C11 1.883 -0.871 -0.946
C12 1.085 -0.930 0.188
H13 0.275 1.647 1.926
H14 -0.589 1.312 3.419
H15 -1.101 2.680 2.403
H16 -2.005 -1.287 1.191
H17 -0.567 -1.031 2.201
H18 -1.867 0.045 -1.149
H19 -0.459 0.150 -3.182
H20 2.931 -1.125 -0.896
H21 1.520 -1.234 1.130

Double bond: C2=O3
Triple bond: C9#N10
Aromatic bonds: C5:C6, C5:C12, C6:C7, C7:C8, C8:C11, C11:C12

CC(=O)CC(=N)OCc1cccs1

Positions:
C1 0.472 -1.989 -0.727
C2 1.899 -1.833 -0.279
O3 2.834 -2.242 -0.927
C4 2.140 -1.161 1.071
C5 1.177 -0.044 1.347
N6 0.258 0.011 2.222
O7 1.387 0.959 0.474
C8 0.411 2.020 0.467
C9 -0.779 1.643 -0.345
C10 -1.963 1.109 0.087
C11 -2.853 0.807 -0.979
C12 -2.324 1.114 -2.201
S13 -0.751 1.770 -2.061
H14 -0.136 -2.414 0.073
H15 0.052 -1.009 -0.959
H16 0.434 -2.622 -1.607
H17 2.041 -1.923 1.845
H18 3.164 -0.792 1.076
H19 0.268 -0.830 2.787
H20 0.116 2.246 1.487
H21 0.937 2.866 0.035
H22 -2.165 0.929 1.131
H23 -3.838 0.387 -0.847
H24 -2.777 0.998 -3.170

Double bonds: C2=O3, C5=N6
Aromatic bonds: C9:C10, C9:S13, C10:C11, C11:C12, C12:S13

CP(C)/C=C\CC=O

Positions:
C1 -2.214 1.138 0.886
P2 -0.691 1.032 -0.139
C3 0.220 2.464 0.567
C4 0.153 -0.297 0.768
C5 0.611 -1.430 0.224
C6 0.505 -1.809 -1.217
C7 1.823 -2.197 -1.832
O8 2.878 -2.202 -1.247
H9 -2.771 2.032 0.607
H10 -1.983 1.182 1.952
H11 -2.843 0.271 0.694
H12 1.235 2.478 0.174
H13 0.260 2.420 1.656
H14 -0.276 3.386 0.267
H15 0.297 -0.152 1.837
H16 1.114 -2.150 0.860
H17 0.073 -1.004 -1.817
H18 -0.162 -2.669 -1.347
H19 1.772 -2.492 -2.895

Double bonds: C4=C5, C7=O8

C(=C/c1cccs1)/OCc1ccccc1

Positions:
C1 -0.340 -0.109 -1.727
C2 -1.617 0.293 -1.750
C3 -2.699 -0.239 -0.946
C4 -2.719 -1.262 -0.026
C5 -3.998 -1.455 0.557
C6 -4.936 -0.585 0.077
S7 -4.266 0.474 -1.085
O8 0.089 -1.140 -0.957
C9 1.500 -1.193 -0.795
C10 2.025 -0.093 0.090
C11 1.248 0.410 1.132
C12 1.760 1.394 1.971
C13 3.048 1.881 1.777
C14 3.822 1.387 0.735
C15 3.309 0.407 -0.108
H16 0.412 0.362 -2.350
H17 -1.849 1.096 -2.435
H18 -1.847 -1.850 0.208
H19 -4.215 -2.210 1.298
H20 -5.978 -0.516 0.341
H21 1.988 -1.155 -1.773
H22 1.698 -2.168 -0.355
H23 0.242 0.039 1.273
H24 1.150 1.783 2.774
H25 3.443 2.645 2.431
H26 4.819 1.769 0.571
H27 3.910 0.032 -0.928

Double bond: C1=C2
Aromatic bonds: C3:C4, C3:S7, C4:C5, C5:C6, C6:S7, C10:C11, C10:C15, C11:C12, C12:C13, C13:C14, C14:C15

COc1ccc(/C=C\[C@@H](C)O)cc1

Positions:
C1 0.223 4.412 0.857
O2 0.689 3.838 -0.347
C3 0.412 2.523 -0.549
C4 0.901 1.974 -1.737
C5 0.668 0.645 -2.032
C6 -0.039 -0.187 -1.151
C7 -0.244 -1.599 -1.508
C8 -0.216 -2.663 -0.694
C9 0.106 -2.686 0.768
C10 -1.091 -3.061 1.619
O11 1.094 -3.689 1.021
C12 -0.539 0.385 0.016
C13 -0.319 1.727 0.326
H14 0.548 5.447 0.841
H15 -0.866 4.375 0.918
H16 0.651 3.909 1.726
H17 1.456 2.610 -2.411
H18 1.050 0.232 -2.956
H19 -0.412 -1.786 -2.564
H20 -0.394 -3.644 -1.122
H21 0.489 -1.712 1.082
H22 -1.888 -2.327 1.509
H23 -1.471 -4.034 1.311
H24 -0.798 -3.119 2.666
H25 1.859 -3.489 0.477
H26 -1.138 -0.211 0.690
H27 -0.730 2.131 1.239

Double bond: C7=C8
Aromatic bonds: C3:C4, C3:C13, C4:C5, C5:C6, C6:C12, C12:C13

C=CCCC(=O)NCNC(C)=O

Positions:
C1 0.336 -2.996 -3.613
C2 0.737 -2.177 -2.642
C3 0.681 -0.683 -2.724
C4 -0.259 -0.089 -1.677
C5 0.242 -0.325 -0.269
O6 1.430 -0.381 0.008
N7 -0.718 -0.465 0.686
C8 -0.326 -0.466 2.076
N9 0.149 0.814 2.542
C10 -0.736 1.842 2.664
C11 -0.152 3.187 3.010
O12 -1.936 1.669 2.523
H13 -0.050 -2.612 -4.548
H14 0.390 -4.069 -3.503
H15 1.126 -2.592 -1.719
H16 1.676 -0.271 -2.558
H17 0.350 -0.381 -3.718
H18 -1.266 -0.493 -1.789
H19 -0.324 0.994 -1.809
H20 -1.658 -0.179 0.472
H21 0.472 -1.188 2.209
H22 -1.191 -0.749 2.666
H23 1.123 1.023 2.411
H24 -0.550 3.499 3.973
H25 -0.477 3.909 2.266
H26 0.935 3.176 3.060

Double bonds: C1=C2, C5=O6, C10=O12

CO/C(CC1CC1)=N\Cc1ccc([N+](=O)[O-])cc1

Positions:
C1 -1.524 -2.757 -0.264
O2 -1.698 -1.347 -0.151
C3 -1.592 -0.752 1.068
C4 -1.152 -1.566 2.248
C5 0.362 -1.686 2.336
C6 1.266 -1.338 1.180
C7 1.206 -0.447 2.388
N8 -1.793 0.496 1.193
C9 -2.090 1.245 -0.028
C10 -0.815 1.503 -0.791
C11 -0.599 0.938 -2.046
C12 0.599 1.139 -2.721
C13 1.579 1.905 -2.112
N14 2.854 2.107 -2.808
O15 3.711 2.771 -2.243
O16 2.986 1.598 -3.912
C17 1.397 2.484 -0.864
C18 0.192 2.279 -0.211
H19 -1.567 -2.968 -1.328
H20 -2.324 -3.293 0.242
H21 -0.558 -3.069 0.129
H22 -1.532 -1.065 3.136
H23 -1.598 -2.560 2.212
H24 0.696 -2.506 2.957
H25 2.150 -1.942 1.033
H26 0.817 -0.962 0.272
H27 0.687 0.494 2.272
H28 2.049 -0.437 3.062
H29 -2.800 0.719 -0.668
H30 -2.535 2.193 0.273
H31 -1.371 0.329 -2.493
H32 0.784 0.710 -3.693
H33 2.187 3.076 -0.430
H34 0.029 2.715 0.765

Double bonds: C3=N8, N14=O15
Aromatic bonds: C10:C11, C10:C18, C11:C12, C12:C13, C13:C17, C17:C18